## Proton affinities, computed (isolated molecules, 298.15 K, ±0.4 kcal/mol)

### O=C(CS)OO

{"ion_formed": "OOC(=[OH+])CS", "atom": "O", "proton_affinity_kcal_per_mol": 186.7}
{"ion_formed": "O=C(C[SH2+])OO", "atom": "S", "proton_affinity_kcal_per_mol": 178.3}

### O=C(C[N+](=O)[O-])OO

{"ion_formed": "O=[N+]([O-])CC(=[OH+])OO", "atom": "O", "proton_affinity_kcal_per_mol": 181.4}